**Calculated bond lengths and angles of OC[C@H]1CCC[C@@H]2CCCN[C@@H]21 (gas phase, atoms numbered as in the SMILES, hydrogens last)**

bond	length (Å)
O1-C2	1.412
C2-C3	1.526
C3-C4	1.528
C4-C5	1.523
C5-C6	1.524
C6-C7	1.528
C7-C8	1.528
C8-C9	1.524
C9-C10	1.523
C10-N11	1.467
N11-C12	1.476
C12-C3	1.535
C12-C7	1.538
O1-H13	0.971
C2-H14	1.091
C2-H15	1.099
C3-H16	1.094
C4-H17	1.096
C4-H18	1.092
C5-H19	1.093
C5-H20	1.091
C6-H21	1.094
C6-H22	1.092
C7-H23	1.097
C8-H24	1.092
C8-H25	1.093
C9-H26	1.094
C9-H27	1.092
C10-H28	1.092
C10-H29	1.090
N11-H30	1.013
C12-H31	1.096

angle	value (degrees)
O1-C2-C3	114.0
C2-C3-C4	109.5
C2-C3-C12	111.6
C4-C3-C12	109.8
C3-C4-C5	112.3
C4-C5-C6	110.3
C5-C6-C7	112.2
C6-C7-C8	113.0
C6-C7-C12	111.0
C8-C7-C12	111.1
C7-C8-C9	110.5
C8-C9-C10	110.3
C9-C10-N11	113.6
C10-N11-C12	113.5